**Conformers, calculated (gas phase, atoms numbered as in the SMILES, hydrogens last, ±0.4 kJ/mol)**

COc1ccc(CNC(=O)[C@@H](N)CC(C)=O)cc1:

conformer: shape, relative energy (kJ/mol)
1: C1-O2-C3-C4 1°; C5-C6-C7-N8 132°; C6-C7-N8-C9 111°; C7-N8-C9-O10 8°; N8-C9-C11-N12 25°; hydrogen bond N8-H···N12 2.15 Å; hydrogen bond N12-H···O16 2.25 Å, 0.0
2: C1-O2-C3-C4 180°; C5-C6-C7-N8 86°; C6-C7-N8-C9 -78°; C7-N8-C9-O10 -19°; N8-C9-C11-N12 153°; hydrogen bond N8-H···O16 2.11 Å, 1.8
3: C1-O2-C3-C4 0°; C5-C6-C7-N8 -108°; C6-C7-N8-C9 -90°; C7-N8-C9-O10 -5°; N8-C9-C11-N12 17°, 5.8
4: C1-O2-C3-C4 179°; C5-C6-C7-N8 96°; C6-C7-N8-C9 87°; C7-N8-C9-O10 4°; N8-C9-C11-N12 20°, 5.9

CC(=O)Nc1cc(C=O)ccc1C(N)=O:

1: C1-C2-N4-C5 -178°; C2-N4-C5-C6 -9°; C6-C7-C8-O9 -179°; C11-C12-C13-N14 22°; C12-C13-N14-H24 17°; hydrogen bond N4-H···O15 1.82 Å, 0.0
2: C1-C2-N4-C5 178°; C2-N4-C5-C6 11°; C6-C7-C8-O9 -1°; C11-C12-C13-N14 -25°; C12-C13-N14-H24 -174°; hydrogen bond N4-H···O15 1.83 Å, 6.8
3: C1-C2-N4-C5 180°; C2-N4-C5-C6 5°; C6-C7-C8-O9 -180°; C11-C12-C13-N14 -143°; C12-C13-N14-H24 30°, 23.9
4: C1-C2-N4-C5 3°; C2-N4-C5-C6 35°; C6-C7-C8-O9 -2°; C11-C12-C13-N14 -32°; C12-C13-N14-H24 -174°; hydrogen bond N4-H···O15 1.95 Å, 25.3
5: C1-C2-N4-C5 176°; C2-N4-C5-C6 -4°; C6-C7-C8-O9 1°; C11-C12-C13-N14 142°; C12-C13-N14-H24 -29°, 28.1

CC(C)CNC(=O)CC#N:

1: C1-C2-C4-N5 -175°; C2-C4-N5-C6 83°; C4-N5-C6-O7 2°; N5-C6-C8-C9 4°, 0.0
2: C1-C2-C4-N5 176°; C2-C4-N5-C6 104°; C4-N5-C6-O7 2°; N5-C6-C8-C9 4°, 0.7
3: C1-C2-C4-N5 63°; C2-C4-N5-C6 103°; C4-N5-C6-O7 1°; N5-C6-C8-C9 4°, 1.2

COC[C@H]1CC[C@@H](F)CC1:

1: C1-O2-C3-C4 -178°; O2-C3-C4-C5 62°; C3 on C4 equatorial; F8 on C7 axial, 0.0
2: C1-O2-C3-C4 78°; O2-C3-C4-C5 58°; C3 on C4 equatorial; F8 on C7 axial, 5.2
3: C1-O2-C3-C4 68°; O2-C3-C4-C5 53°; C3 on C4 axial; F8 on C7 equatorial, 10.9
4: C1-O2-C3-C4 180°; O2-C3-C4-C5 -64°; C3 on C4 axial; F8 on C7 equatorial, 11.2
5: C1-O2-C3-C4 -76°; O2-C3-C4-C5 -42°; C3 on C4 equatorial; F8 on C7 axial, 15.7